Acidities of COc1nc(Cc2ccccc2)c[nH]1 (computed, isolated molecules, 298.15 K, ±0.6 kcal/mol)

ion formed: atom, deprotonation enthalpy (kcal/mol)
- COc1nc(Cc2ccccc2)c[n-]1: N, 346.7